**Calculated geometry (isolated molecules, Å, at the energy minimum)**

16
C7H5N3O
H -0.8556 1.5821 -1.9239
N -3.6996 0.2500 -1.6102
H -1.8143 -1.4215 -0.2773
C -0.4706 0.2722 -0.2938
H -0.1293 -2.8443 0.9229
H 3.4959 -0.3427 1.6154
C -2.6713 0.7122 -1.3565
C 2.8974 0.4116 1.0824
H -1.4857 2.1395 -0.3902
C -1.3602 1.2558 -1.0149
C 1.5376 -0.0853 0.6798
C -0.8447 -1.0346 -0.0017
C 0.0879 -1.8171 0.6625
O 3.3006 1.5201 0.8486
N 0.7238 0.7545 0.0448
N 1.2881 -1.3526 1.0120

Structure: N#CCc1ccnc(C=O)n1